A relaxed molecule: calculated positions (Å); atoms in the order of the SMILES, hydrogens last

## C=CCCO/C=C/C(F)F

{"atoms": ["C", "C", "C", "C", "O", "C", "C", "C", "F", "F", "H", "H", "H", "H", "H", "H", "H", "H", "H", "H"],
 "positions": [[-0.972, 1.04, 3.519], [-0.087, 0.586, 2.634], [-0.184, -0.75, 1.966], [-0.266, -0.643, 0.457], [0.957, -0.073, -0.002], [1.064, 0.108, -1.328], [0.161, -0.176, -2.269], [0.481, 0.106, -3.684], [0.381, -1.027, -4.439], [-0.414, 0.986, -4.219], [-1.824, 0.443, 3.818], [-0.867, 2.015, 3.972], [0.758, 1.203, 2.354], [-1.072, -1.277, 2.321], [0.685, -1.363, 2.217], [-1.097, -0.001, 0.157], [-0.396, -1.628, 0.0], [2.024, 0.538, -1.582], [-0.81, -0.603, -2.066], [1.48, 0.517, -3.828]]}

Bonds of each atom but hydrogen, with their lengths:
C1: C2 1.331, H11 1.082, H12 1.080
C2: C1 1.331, C3 1.497, H13 1.083
C3: C2 1.497, C4 1.515, H14 1.092, H15 1.093
C4: C3 1.515, O5 1.425, H16 1.092, H17 1.094
O5: C4 1.425, C6 1.343
C6: O5 1.343, C7 1.335, H18 1.082
C7: C6 1.335, C8 1.478, H19 1.080
C8: C7 1.478, F9 1.365, F10 1.364, H20 1.090
F9: C8 1.365
F10: C8 1.364

Angles: C1–C2–C3 124°, C2–C3–C4 113°, C3–C4–O5 108°, C4–O5–C6 116°, O5–C6–C7 128°, C6–C7–C8 119°, C7–C8–F9 111°, C7–C8–F10 111°, F9–C8–F10 106°